Electron affinities of radicals, computed (isolated molecules, 298.15 K, ±0.4 kcal/mol)

radical	anion	electron affinity (kcal/mol)
O=C([CH]S)SCO	O=C([CH-]S)SCO	52.9
O=C([CH]F)OC[N+](=O)[O-]	O=C([CH-]F)OC[N+](=O)[O-]	54.3
O=C(C[S])SCO	O=C(C[S-])SCO	62.8